**Computed bond dissociation enthalpy by substituent (isolated molecules, 298.15 K, ±2 kJ/mol)**

| substituent | molecule | product | bond dissociation enthalpy (kJ/mol) |
| --- | --- | --- | --- |
| aminomethyl | CC(C)c1cnc(CN)cn1 | CC(C)c1[c]nc(CN)cn1 + [H] | 444.2 |
| isopropyl | CC(C)c1cnc(C(C)C)cn1 | CC(C)c1[c]nc(C(C)C)cn1 + [H] | 445.4 |
| dimethylamino | CC(C)c1cnc(N(C)C)cn1 | CC(C)c1[c]nc(N(C)C)cn1 + [H] | 445.8 |
| H | CC(C)c1cnccn1 | CC(C)c1[c]nccn1 + [H] | 447.5 |
| formyl | CC(C)c1cnc(C=O)cn1 | CC(C)c1[c]nc(C=O)cn1 + [H] | 450.4 |
| methoxy | COc1cnc(C(C)C)cn1 | COc1cnc(C(C)C)[c]n1 + [H] | 451.6 |
| bromo | CC(C)c1cnc(Br)cn1 | CC(C)c1[c]nc(Br)cn1 + [H] | 452.3 |
| chloro | CC(C)c1cnc(Cl)cn1 | CC(C)c1[c]nc(Cl)cn1 + [H] | 452.3 |